## Computed geometry (isolated molecules, Å, at the energy minimum)

### O=C(O)C/C=C\[C@@H](O)Cc1ccccc1, C12H14O3

Rotational constants (GHz): 1.138, 0.278, 0.264

29
O=C(O)C/C=C\[C@@H](O)Cc1ccccc1
H 3.0133 2.8854 0.6964
O -0.6519 4.0519 2.3226
O -0.5629 3.2998 0.2223
O -0.0540 0.9736 -1.4809
H -1.4518 4.4508 1.9565
C -0.9007 -1.9692 -1.8499
C -2.0256 -2.7852 -1.8390
C 1.9419 1.3590 -0.2319
C 2.1153 2.2816 0.7160
H 2.7013 1.2486 -0.9985
H 1.8213 -1.2867 0.0417
C -0.0908 3.3402 1.3301
H 0.1973 -2.5260 1.2995
C 1.1037 -0.9488 -0.7081
H -3.2322 -4.1421 -0.6898
C -1.5547 -3.4109 0.4334
H 0.1283 0.5045 0.5219
C -0.4284 -2.5942 0.4179
C -0.0887 -1.8639 -0.7203
H -1.8012 -3.9722 1.3240
C -2.3571 -3.5077 -0.6972
H -2.6460 -2.8556 -2.7216
C 1.1330 2.5965 1.8089
H 0.7532 1.6876 2.2813
H -0.3363 1.8615 -1.2317
H 1.5947 3.1804 2.6014
H 1.6054 -0.9590 -1.6778
C 0.7272 0.4949 -0.3957
H -0.6536 -1.3947 -2.7315

### CN(/C=C/c1cccs1)CC=O, C9H11NOS

Rotational constants (GHz): 1.492, 0.419, 0.338

23
CN(/C=C/c1cccs1)CC=O
N 1.9808 -0.1011 0.3459
C 2.2945 -0.3376 -1.0407
C 1.7702 -1.6832 -1.5004
C -0.3912 0.0355 -0.2123
H -0.2355 -0.1811 -1.2609
H -2.7864 -0.1257 -1.6995
C -4.1071 0.3049 0.0285
C -1.7802 0.1913 0.1780
H 2.6530 0.7460 2.1234
O 1.5787 -1.9549 -2.6583
H -5.0734 0.2669 -0.4497
H -4.6881 0.7568 2.1026
H 3.3805 -0.3746 -1.1461
H 0.4723 0.3758 1.6820
H 1.6068 -2.4169 -0.6918
C -2.8737 0.0938 -0.6456
S -2.2773 0.5442 1.7950
H 1.9198 0.4427 -1.7151
C -3.9372 0.5607 1.3568
C 2.9369 0.7144 1.0738
H 2.9828 1.7417 0.6964
H 3.9261 0.2679 0.9980
C 0.6476 0.1326 0.6400

### CN(/C=C\c1cccs1)CC=O, C9H11NOS

Rotational constants (GHz): 1.498, 0.592, 0.508

23
CN(/C=C\c1cccs1)CC=O
C 1.1850 0.2807 -1.1470
H 0.5909 -0.6793 1.0393
C 0.6105 1.5626 -0.7106
H 3.5193 -2.3521 -1.5168
H 1.2527 -2.6287 -2.8114
C 1.5036 -1.7833 -2.1893
S 2.7693 -0.1969 -0.6451
H -1.1383 -2.2556 0.2596
H -0.3374 -0.5620 -2.4083
H -1.7630 2.4981 2.2386
C 2.6905 -1.6646 -1.5244
C -1.8111 1.4214 2.0917
C -1.3601 -1.1774 0.3683
H -1.8199 0.9460 3.0720
H 0.8610 2.4315 -1.3046
C -0.4366 -0.4363 1.3107
H -0.5232 2.8242 0.4778
N -0.6329 0.9850 1.3629
O -2.2834 -0.6681 -0.2154
C 0.6465 -0.6672 -1.9763
H -2.7376 1.1743 1.5689
C -0.1878 1.8026 0.3495
H -0.5980 -0.8549 2.3099